Reaction thermochemistry (computed, gas phase, 298.15 K, ±0.5 to 1.3 kcal/mol)

reaction: reaction enthalpy (kcal/mol)
- CC(=O)Cc1cccs1 + ClCl → O=C(CCl)Cc1cccs1 + Cl: -25.4
- CC(=O)Cc1cccs1 + O[N+](=O)[O-] → CC(=O)Cc1sccc1[N+](=O)[O-] + O: -30.2
- CC(=O)Cc1cccs1 + ClCl → CC(=O)Cc1cc(Cl)cs1 + Cl: -27.5
- CC(=O)Cc1cccs1 + CO → COC(C)(O)Cc1cccs1: -10.4
- CC(=O)Cc1cccs1 + C → CC=O + CCc1cccs1: 8.7
- CC(=O)Cc1cccs1 + CN → CN=C(C)Cc1cccs1 + O: -1.0
- CC(=O)Cc1cccs1 + O → CC(O)(O)Cc1cccs1: -7.0
- CC(=O)Cc1cccs1 + [H][H] → CC(O)Cc1cccs1: -16.2
- CCNC(=O)NCBr + Cl → CCNC(=O)NCCl + Br: 2.5
- CCNC(=O)NCBr + O → CCN + O=C(O)NCBr: 5.2
- CCNC(=O)NCBr + O → CCNC(=O)O + NCBr: 0.2
- CCNC(=O)NCBr + ClCl → O=C(NCBr)NCCCl + Cl: -29.2
- CCNC(=O)NCBr + N → CCNC(=O)NCN + Br: 2.9
- CCNC(=O)NCBr + ClCl → CC(Cl)NC(=O)NCBr + Cl: -31.7
- CCNC(=O)NCBr + C → CC + CNC(=O)NCBr: 4.8
- CC(=O)Nc1ccc(CO)nc1 + ClCl → CC(=O)Nc1ccc(C(O)Cl)nc1 + Cl: -33.7
- CC(=O)Nc1ccc(CO)nc1 + ClCl → O=C(CCl)Nc1ccc(CO)nc1 + Cl: -26.7
- CC(=O)Nc1ccc(CO)nc1 + ClCl → CC(=O)Nc1cnc(CO)c(Cl)c1 + Cl: -28.8
- CC(=O)Nc1ccc(CO)nc1 + O[N+](=O)[O-] → CC(=O)Nc1cnc(CO)c([N+](=O)[O-])c1 + O: -25.8
- CC(=O)Nc1ccc(CO)nc1 → CC(=O)Nc1ccc(C=O)nc1 + [H][H]: 16.5
- CC(=O)Nc1ccc(CO)nc1 + ClCl → CC(=O)Nc1ccc(CO)nc1Cl + Cl: -31.9
- CC(=O)Nc1ccc(CO)nc1 + O → CC(=O)O + Nc1ccc(CO)nc1: 1.5
- CC(=O)Nc1ccc(CO)nc1 + C → CC + O=CNc1ccc(CO)nc1: 8.9
- COC(=O)CNC(=O)C(N)Cc1ccccc1 + O[N+](=O)[O-] → COC(=O)CNC(=O)C(N)Cc1ccc([N+](=O)[O-])cc1 + O: -32.0
- COC(=O)CNC(=O)C(N)Cc1ccccc1 + ClCl → COC(=O)C(Cl)NC(=O)C(N)Cc1ccccc1 + Cl: -25.9
- COC(=O)CNC(=O)C(N)Cc1ccccc1 + ClCl → COC(=O)CNC(=O)C(N)C(Cl)c1ccccc1 + Cl: -28.0
- COC(=O)CNC(=O)C(N)Cc1ccccc1 + O → COC(=O)CN + NC(Cc1ccccc1)C(=O)O: 7.9
- COC(=O)CNC(=O)C(N)Cc1ccccc1 + O[N+](=O)[O-] → COC(=O)CNC(=O)C(N)Cc1cccc([N+](=O)[O-])c1 + O: -30.0
- COC(=O)CNC(=O)C(N)Cc1ccccc1 + O → CO + NC(Cc1ccccc1)C(=O)NCC(=O)O: 5.2
- COC(=O)CNC(=O)C(N)Cc1ccccc1 + C → COC(=O)CNC(C)=O + NCCc1ccccc1: 7.5
- COC(=O)CNC(=O)C(N)Cc1ccccc1 + ClCl → COC(=O)CNC(=O)C(N)Cc1cccc(Cl)c1 + Cl: -27.7
- CS(=O)(=O)C1CCC(N)N1 + ClCl → CS(=O)(=O)C1NC(N)CC1Cl + Cl: -28.5
- CS(=O)(=O)C1CCC(N)N1 + ClCl → CS(=O)(=O)C1CCC(N)(Cl)N1 + Cl: -36.3
- CS(=O)(=O)CC=CBr + O → CS(=O)(=O)CCC(O)Br: -15.4
- CS(=O)(=O)CC=CBr + Br → CS(=O)(=O)CCC(Br)Br: -13.7
- CS(=O)(=O)CC=CBr + [H][H] → CS(=O)(=O)CCCBr: -30.0
- CS(=O)(=O)CC=CBr + ClCl → O=S(=O)(CCl)CC=CBr + Cl: -22.4
- CS(=O)(=O)CC=CBr + ClCl → CS(=O)(=O)C(Cl)C=CBr + Cl: -23.0
- CS(=O)(=O)CC=CBr + C → C=CBr + CCS(C)(=O)=O: 5.4
- CS(=O)(=O)CC=CBr + C=CC=C → CS(=O)(=O)CC1CC=CCC1Br: -42.3
- CS(=O)(=O)CC=CBr + Cl → CS(=O)(=O)CC=CCl + Br: 1.2
- C=CN1CCN(N)CC1 + BrBr → NN1CCN(C(Br)CBr)CC1: -30.3
- C=CN1CCN(N)CC1 + C=CC=C → NN1CCN(C2CC=CCC2)CC1: -33.8
- C=CN1CCN(N)CC1 + ClCl → C=CN1CCN(N)C(Cl)C1 + Cl: -34.7
- C=CN1CCN(N)CC1 + Br → NN1CCN(CCBr)CC1: -11.6
- C=CN1CCN(N)CC1 + Br → CC(Br)N1CCN(N)CC1: -20.3
- C=CN1CCN(N)CC1 + O → CC(O)N1CCN(N)CC1: -10.9
- C=CN1CCN(N)CC1 + Cl → CC(Cl)N1CCN(N)CC1: -17.3
- C=CN1CCN(N)CC1 + ClCl → C=CN1CCN(N)CC1Cl + Cl: -33.0
- O=C(Oc1cncnc1C=Nc1ccccc1)C1CCCCC1 + C → C=Nc1ccccc1 + Cc1ncncc1OC(=O)C1CCCCC1: 7.6
- O=C(Oc1cncnc1C=Nc1ccccc1)C1CCCCC1 + ClCl → O=C(Oc1cncnc1C=Nc1cccc(Cl)c1)C1CCCCC1 + Cl: -23.8
- O=C(Oc1cncnc1C=Nc1ccccc1)C1CCCCC1 + O[N+](=O)[O-] → O=C(Oc1cncnc1C=Nc1cccc([N+](=O)[O-])c1)C1CCCCC1 + O: -30.5
- O=C(Oc1cncnc1C=Nc1ccccc1)C1CCCCC1 + ClCl → O=C(Oc1cncnc1C=Nc1ccccc1)C1CCC(Cl)CC1 + Cl: -32.9
- O=C(Oc1cncnc1C=Nc1ccccc1)C1CCCCC1 + O → O=C(O)C1CCCCC1 + Oc1cncnc1C=Nc1ccccc1: -7.5
- O=C(Oc1cncnc1C=Nc1ccccc1)C1CCCCC1 + C → CC1CCCCC1 + O=COc1cncnc1C=Nc1ccccc1: 11.1
- O=C(Oc1cncnc1C=Nc1ccccc1)C1CCCCC1 + ClCl → O=C(Oc1cncnc1C=Nc1ccccc1)C1CCCCC1Cl + Cl: -27.4
- O=C(Oc1cncnc1C=Nc1ccccc1)C1CCCCC1 + ClCl → O=C(Oc1cncnc1C=Nc1ccc(Cl)cc1)C1CCCCC1 + Cl: -25.3
- CS(=O)(=O)CC(O)O + C → CC(O)O + CS(C)(=O)=O: 4.4
- CS(=O)(=O)CC(O)O + ClCl → CS(=O)(=O)C(Cl)C(O)O + Cl: -23.8
- CS(=O)(=O)CC(O)O → CS(=O)(=O)C=CO + O: 13.4
- CS(=O)(=O)CC(O)O → CS(=O)(=O)CC(=O)O + [H][H]: 7.4
- CS(=O)(=O)CC(O)O + C → CCS(C)(=O)=O + OCO: 9.4
- CS(=O)(=O)CC(O)O + ClCl → CS(=O)(=O)CC(O)(O)Cl + Cl: -32.2
- C#C[SiH2]Cc1ccc(F)cc1 + O[N+](=O)[O-] → C#C[SiH2]Cc1ccc(F)c([N+](=O)[O-])c1 + O: -23.9
- C#C[SiH2]Cc1ccc(F)cc1 + C → C#C[SiH2]C + Cc1ccc(F)cc1: 1.4
- C#C[SiH2]Cc1ccc(F)cc1 + ClCl → C#C[SiH2]C(Cl)c1ccc(F)cc1 + Cl: -26.4
- C#C[SiH2]Cc1ccc(F)cc1 + ClCl → C#C[SiH2]Cc1ccc(F)cc1Cl + Cl: -29.5
- C#C[SiH2]Cc1ccc(F)cc1 + [H][H] → C=C[SiH2]Cc1ccc(F)cc1: -33.7
- C#C[SiH2]Cc1ccc(F)cc1 + O[N+](=O)[O-] → C#C[SiH2]Cc1ccc(F)cc1[N+](=O)[O-] + O: -27.6
- C#C[SiH2]Cc1ccc(F)cc1 + ClCl → C#C[SiH2]Cc1ccc(F)c(Cl)c1 + Cl: -27.0
- O=Cc1cccc(NC(=O)CC(F)(F)F)c1 + C → CCC(F)(F)F + O=CNc1cccc(C=O)c1: 4.1
- O=Cc1cccc(NC(=O)CC(F)(F)F)c1 + CN → CN=Cc1cccc(NC(=O)CC(F)(F)F)c1 + O: -5.6
- O=Cc1cccc(NC(=O)CC(F)(F)F)c1 + ClCl → O=Cc1ccc(Cl)c(NC(=O)CC(F)(F)F)c1 + Cl: -29.4
- O=Cc1cccc(NC(=O)CC(F)(F)F)c1 + O[N+](=O)[O-] → O=Cc1cc(NC(=O)CC(F)(F)F)ccc1[N+](=O)[O-] + O: -24.6
- O=Cc1cccc(NC(=O)CC(F)(F)F)c1 + ClCl → O=Cc1cc(NC(=O)CC(F)(F)F)ccc1Cl + Cl: -25.7
- O=Cc1cccc(NC(=O)CC(F)(F)F)c1 + [H][H] → O=C(CC(F)(F)F)Nc1cccc(CO)c1: -14.0
- O=Cc1cccc(NC(=O)CC(F)(F)F)c1 + O[N+](=O)[O-] → O=Cc1ccc([N+](=O)[O-])c(NC(=O)CC(F)(F)F)c1 + O: -27.7
- O=Cc1cccc(NC(=O)CC(F)(F)F)c1 + ClCl → O=Cc1cccc(NC(=O)C(Cl)C(F)(F)F)c1 + Cl: -22.9
- CCCOC(=O)CC(F)F + ClCl → CCC(Cl)OC(=O)CC(F)F + Cl: -30.5
- CCCOC(=O)CC(F)F + C → CC(F)F + CCCOC(C)=O: -0.1
- CCCOC(=O)CC(F)F + ClCl → O=C(CC(F)F)OCCCCl + Cl: -28.5
- CCCOC(=O)CC(F)F + O → CCCO + O=C(O)CC(F)F: 5.3
- CCCOC(=O)CC(F)F + C → CCC + COC(=O)CC(F)F: 5.6